Bonds broken and formed (computed, isolated molecules, 298.15 K, bond dissociation enthalpies in kJ/mol, from a machine-learned potential, ±2 kJ/mol)

CN(C)c1cscc1C(=O)O + Cl → O=C(O)c1cscc1Cl + CNC
Broken: C-N in CN(C)c1cscc1C(=O)O 409, Cl-H in Cl 431
Formed: C-Cl in O=C(O)c1cscc1Cl 401, N-H in CNC 393
ΔH = 840 - 794 = 46 kJ/mol